**Computed conformers of C#C[C@]1(O)[C@H]([N+](=O)[O-])[C@H](CCO)CC[C@@]1(C#Cn1ncnn1)C=C (gas phase, atoms numbered as in the SMILES, hydrogens last, machine-learned potential, ±0.4 kJ/mol)**

conformer	shape	ΔE (kJ/mol)
1	C2-C3-O4-H26 69°; C3-C5-N6-O7 -82°; C5-C9-C10-C11 166°; C9-C10-C11-O12 -55°; C10-C11-O12-H33 -69°; C2 on C3 equatorial; O4 on C3 axial; N6 on C5 axial; C10 on C9 equatorial; C16 on C15 axial; C23 on C15 equatorial	0.0
2	C2-C3-O4-H26 62°; C3-C5-N6-O7 -99°; C5-C9-C10-C11 61°; C9-C10-C11-O12 -70°; C10-C11-O12-H33 -174°; C2 on C3 equatorial; O4 on C3 axial; N6 on C5 axial; C10 on C9 equatorial; C16 on C15 axial; C23 on C15 equatorial	1.5
3	C2-C3-O4-H26 70°; C3-C5-N6-O7 -79°; C5-C9-C10-C11 58°; C9-C10-C11-O12 60°; C10-C11-O12-H33 -83°; C2 on C3 equatorial; O4 on C3 axial; N6 on C5 axial; C10 on C9 equatorial; C16 on C15 axial; C23 on C15 equatorial	2.0
4	C2-C3-O4-H26 -53°; C3-C5-N6-O7 -179°; C5-C9-C10-C11 150°; C9-C10-C11-O12 173°; C10-C11-O12-H33 175°; C2 on C3 axial; O4 on C3 equatorial; N6 on C5 equatorial; C10 on C9 axial; C16 on C15 equatorial; C23 on C15 axial; hydrogen bond O4-H···O8 2.07 Å	2.6
5	C2-C3-O4-H26 69°; C3-C5-N6-O7 -78°; C5-C9-C10-C11 162°; C9-C10-C11-O12 179°; C10-C11-O12-H33 61°; C2 on C3 equatorial; O4 on C3 axial; N6 on C5 axial; C10 on C9 equatorial; C16 on C15 axial; C23 on C15 equatorial	5.7